Proton affinities, calculated (isolated molecules, 298.15 K, ±3 kJ/mol):

**NCc1cc(COc2nnno2)c(F)[nH]1**

ion formed	atom	proton affinity (kJ/mol)
[NH3+]Cc1cc(COc2nnno2)c(F)[nH]1	N	891.1
NCc1cc(COc2[nH+]nno2)c(F)[nH]1	N	869.2
NCc1cc(COc2n[nH+]no2)c(F)[nH]1	N	818.5
NCc1cc(COc2nn[nH+]o2)c(F)[nH]1	N	787.7

**NCc1cc(N)ccc1NCc1cccnc1**

ion formed	atom	proton affinity (kJ/mol)
NCc1cc(N)ccc1[NH2+]Cc1cccnc1	N	994.3
Nc1ccc(NCc2cccnc2)c(C[NH3+])c1	N	983.2
NCc1cc(N)ccc1NCc1ccc[nH+]c1	N	978.5
NCc1cc([NH3+])ccc1NCc1cccnc1	N	921.4

**NCc1cc[nH]c1**

ion formed	atom	proton affinity (kJ/mol)
[NH3+]Cc1cc[nH]c1	N	945.8

**NCc1ccc(C(N)=O)c(C(F)(F)F)c1**

ion formed	atom	proton affinity (kJ/mol)
NCc1ccc(C(N)=[OH+])c(C(F)(F)F)c1	O	897.7
NC(=O)c1ccc(C[NH3+])cc1C(F)(F)F	N	894.8

**NCc1ccc(NO)o1**

ion formed	atom	proton affinity (kJ/mol)
[NH3+]Cc1ccc(NO)o1	N	918.3
NCc1ccc([NH2+]O)o1	N	852.0

**NCc1ccc(Sc2cncc(S)c2)cc1Br**

ion formed	atom	proton affinity (kJ/mol)
NCc1ccc(Sc2c[nH+]cc(S)c2)cc1Br	N	946.9
[NH3+]Cc1ccc(Sc2cncc(S)c2)cc1Br	N	933.3
NCc1ccc([SH+]c2cncc(S)c2)cc1Br	S	822.7
NCc1ccc(Sc2cncc([SH2+])c2)cc1Br	S	778.5

**NCc1cccc(C(=O)Nc2nc3ccccc3o2)c1**

ion formed	atom	proton affinity (kJ/mol)
NCc1cccc(C(=O)Nc2[nH+]c3ccccc3o2)c1	N	976.7
[NH3+]Cc1cccc(C(=O)Nc2nc3ccccc3o2)c1	N	952.1
NCc1cccc(C(=[OH+])Nc2nc3ccccc3o2)c1	O	950.3